**Electron affinities of radicals, computed (isolated molecules, 298.15 K, from a machine-learned potential, ±0.5 kcal/mol)**

radical: anion | electron affinity (kcal/mol)
- CC(C[CH]C#N)OC(=O)Cc1ccc(F)cc1: CC(C[CH-]C#N)OC(=O)Cc1ccc(F)cc1 | 43.9
- CC(CCC#N)OC(=O)[CH]c1ccc(F)cc1: CC(CCC#N)OC(=O)[CH-]c1ccc(F)cc1 | 54.4
- [CH2]S(=O)(=O)CC=CCC(N)=O: [CH2-]S(=O)(=O)CC=CCC(N)=O | 64.2
- CS(=O)(=O)[CH]C=CCC(N)=O: CS(=O)(=O)[CH-]C=CCC(N)=O | 55.5
- CS(=O)(=O)CC=C[CH]C(N)=O: CS(=O)(=O)CC=C[CH-]C(N)=O | 50.4
- CS(=O)(=O)CC=CCC([NH])=O: CS(=O)(=O)CC=CCC([NH-])=O | 81.5
- [CH2]C(=O)OC1CN(CO)CCO1: [CH2-]C(=O)OC1CN(CO)CCO1 | 46.3
- CC(=O)OC1CN(C[O])CCO1: CC(=O)OC1CN(C[O-])CCO1 | 55.0
- CN(CC1CCC1)C(=O)[CH]S(C)(=O)=O: CN(CC1CCC1)C(=O)[CH-]S(C)(=O)=O | 66.8
- [CH2]S(=O)(=O)CC(=O)N(C)CC1CCC1: [CH2-]S(=O)(=O)CC(=O)N(C)CC1CCC1 | 56.6
- CCC[N]C(=O)CC(F)(F)F: CCC[N-]C(=O)CC(F)(F)F | 72.4
- CCCNC(=O)[CH]C(F)(F)F: CCCNC(=O)[CH-]C(F)(F)F | 56.1